Electron affinities of radicals, computed (gas phase, 298.15 K, machine-learned potential, ±0.02 eV)

| radical | anion | electron affinity (eV) |
| --- | --- | --- |
| COC1=N[N]C(C#N)=C1 | COc1cc(C#N)[n-]n1 | 3.365 |